Computed conformers (isolated molecules, atoms numbered as in the SMILES, hydrogens last, ±0.4 kJ/mol)

O=CN1CCCC1=O

| conformer | shape | ΔE (kJ/mol) |
| --- | --- | --- |
| 1 | O1-C2-N3-C4 1° | 0.00 |
| 2 | O1-C2-N3-C4 -177° | 33.30 |

CC(=O)c1nnc(N(C)C)s1

| conformer | shape | ΔE (kJ/mol) |
| --- | --- | --- |
| 1 | C1-C2-C4-N5 -1°; N6-C7-N8-C9 -164° | 0.00 |
| 2 | C1-C2-C4-N5 178°; N6-C7-N8-C9 14° | 27.10 |

NCC(=O)C(=O)CC(N)=O

| conformer | shape | ΔE (kJ/mol) |
| --- | --- | --- |
| 1 | H11-N1-C2-C3 58°; N1-C2-C3-O4 1°; C2-C3-C5-O6 -35°; C3-C5-C7-C8 -61°; C5-C7-C8-N9 175° | 0.00 |
| 2 | H11-N1-C2-C3 57°; N1-C2-C3-O4 0°; C2-C3-C5-O6 -2°; C3-C5-C7-C8 -161°; C5-C7-C8-N9 -30°; hydrogen bond N9-H···O6 2.01 Å | 2.88 |
| 3 | H11-N1-C2-C3 -36°; N1-C2-C3-O4 13°; C2-C3-C5-O6 27°; C3-C5-C7-C8 59°; C5-C7-C8-N9 -165° | 3.46 |
| 4 | H11-N1-C2-C3 32°; N1-C2-C3-O4 -12°; C2-C3-C5-O6 -30°; C3-C5-C7-C8 -62°; C5-C7-C8-N9 172° | 3.49 |

c1ncc2nscc2c1O[C@H]1CC[C@H]2CCCC[C@H]2S1

| conformer | shape | ΔE (kJ/mol) |
| --- | --- | --- |
| 1 | C8-C9-O10-C11 -179°; C9-O10-C11-C12 80°; O10 on C11 equatorial; C15 on C14 axial; C18 on C19 equatorial; C13 on C14 equatorial; S20 on C19 axial | 0.00 |
| 2 | C8-C9-O10-C11 62°; C9-O10-C11-C12 113°; O10 on C11 equatorial; C15 on C14 axial; C18 on C19 equatorial; C13 on C14 equatorial; S20 on C19 axial | 3.55 |
| 3 | C8-C9-O10-C11 -72°; C9-O10-C11-C12 169°; O10 on C11 equatorial; C15 on C14 axial; C18 on C19 equatorial; C13 on C14 equatorial; S20 on C19 axial | 5.57 |
| 4 | C8-C9-O10-C11 163°; C9-O10-C11-C12 -56°; O10 on C11 equatorial; C15 on C14 axial; C18 on C19 equatorial; C13 on C14 equatorial; S20 on C19 axial | 7.31 |
| 5 | C8-C9-O10-C11 104°; C9-O10-C11-C12 -47°; O10 on C11 equatorial; C15 on C14 axial; C18 on C19 equatorial; C13 on C14 equatorial; S20 on C19 axial | 11.56 |

c1ncc2nscc2c1O[C@H]1CC[C@H]2CCCC[C@@H]2S1

| conformer | shape | ΔE (kJ/mol) |
| --- | --- | --- |
| 1 | C8-C9-O10-C11 -179°; C9-O10-C11-C12 166° | 0.00 |
| 2 | C8-C9-O10-C11 179°; C9-O10-C11-C12 165° | 0.09 |
| 3 | C8-C9-O10-C11 180°; C9-O10-C11-C12 164° | 6.50 |
| 4 | C8-C9-O10-C11 176°; C9-O10-C11-C12 84° | 10.02 |
| 5 | C8-C9-O10-C11 -96°; C9-O10-C11-C12 -66° | 13.51 |

c1ncc2nscc2c1O[C@H]1CC[C@@H]2CCCC[C@@H]2S1

| conformer | shape | ΔE (kJ/mol) |
| --- | --- | --- |
| 1 | C8-C9-O10-C11 -179°; C9-O10-C11-C12 164° | 0.00 |
| 2 | C8-C9-O10-C11 -78°; C9-O10-C11-C12 164° | 11.22 |
| 3 | C8-C9-O10-C11 -95°; C9-O10-C11-C12 -66° | 13.73 |
| 4 | C8-C9-O10-C11 -92°; C9-O10-C11-C12 -59° | 13.77 |
| 5 | C8-C9-O10-C11 107°; C9-O10-C11-C12 -55° | 15.10 |